Bond lengths and angles (computed, isolated molecules, atoms numbered as in the SMILES, hydrogens last)

O=[N+]([O-])[C@H]1CCC[C@H]2CCCN[C@@H]21

| bond | length (Å) |
| --- | --- |
| O1=N2 | 1.220 |
| N2-O3 | 1.221 |
| N2-C4 | 1.502 |
| C4-C5 | 1.521 |
| C5-C6 | 1.525 |
| C6-C7 | 1.524 |
| C7-C8 | 1.524 |
| C8-C9 | 1.525 |
| C9-C10 | 1.525 |
| C10-C11 | 1.526 |
| C11-N12 | 1.461 |
| N12-C13 | 1.455 |
| C13-C4 | 1.517 |
| C13-C8 | 1.533 |

| angle | value (degrees) |
| --- | --- |
| O1-N2-O3 | 125.3 |
| O1-N2-C4 | 117.2 |
| O3-N2-C4 | 117.5 |
| N2-C4-C5 | 108.9 |
| N2-C4-C13 | 109.3 |
| C5-C4-C13 | 112.2 |
| C4-C5-C6 | 110.2 |
| C5-C6-C7 | 110.8 |
| C6-C7-C8 | 111.2 |
| C7-C8-C9 | 112.8 |
| C7-C8-C13 | 111.1 |
| C9-C8-C13 | 108.9 |
| C8-C9-C10 | 111.2 |
| C9-C10-C11 | 110.5 |

O=[N+]([O-])[C@H]1CCC[C@@H]2CCCN[C@H]21

| bond | length (Å) |
| --- | --- |
| O1=N2 | 1.219 |
| N2-O3 | 1.224 |
| N2-C4 | 1.514 |
| C4-C5 | 1.525 |
| C5-C6 | 1.524 |
| C6-C7 | 1.525 |
| C7-C8 | 1.525 |
| C8-C9 | 1.526 |
| C9-C10 | 1.525 |
| C10-C11 | 1.526 |
| C11-N12 | 1.462 |
| N12-C13 | 1.457 |
| C13-C4 | 1.521 |
| C13-C8 | 1.535 |

| angle | value (degrees) |
| --- | --- |
| O1-N2-O3 | 124.5 |
| O1-N2-C4 | 115.9 |
| O3-N2-C4 | 119.6 |
| N2-C4-C5 | 107.7 |
| N2-C4-C13 | 113.7 |
| C5-C4-C13 | 111.8 |
| C4-C5-C6 | 111.7 |
| C5-C6-C7 | 110.6 |
| C6-C7-C8 | 111.6 |
| C7-C8-C9 | 112.2 |
| C7-C8-C13 | 110.9 |
| C9-C8-C13 | 108.4 |
| C8-C9-C10 | 111.3 |
| C9-C10-C11 | 110.5 |

C=C[C@H](S/C=C/c1ccncc1)c1ccco1

| bond | length (Å) |
| --- | --- |
| C1=C2 | 1.330 |
| C2-C3 | 1.506 |
| C3-S4 | 1.828 |
| S4-C5 | 1.740 |
| C5=C6 | 1.341 |
| C6-C7 | 1.463 |
| C7:C8 | 1.395 |
| C8:C9 | 1.389 |
| C9:N10 | 1.334 |
| N10:C11 | 1.338 |
| C11:C12 | 1.386 |
| C3-C13 | 1.486 |
| C13:C14 | 1.359 |
| C14:C15 | 1.433 |
| C15:C16 | 1.354 |
| C16:O17 | 1.360 |
| C12:C7 | 1.399 |
| O17:C13 | 1.360 |

| angle | value (degrees) |
| --- | --- |
| C1-C2-C3 | 126.4 |
| C2-C3-S4 | 115.1 |
| C2-C3-C13 | 110.9 |
| S4-C3-C13 | 111.8 |
| C3-S4-C5 | 100.8 |
| S4-C5-C6 | 122.8 |
| C5-C6-C7 | 124.7 |
| C6-C7-C8 | 119.6 |
| C6-C7-C12 | 123.9 |
| C8-C7-C12 | 116.5 |
| C7-C8-C9 | 119.7 |
| C8-C9-N10 | 123.9 |
| C9-N10-C11 | 116.2 |
| N10-C11-C12 | 124.3 |

O=C(OCS)c1cccc(C2CC2)c1

| bond | length (Å) |
| --- | --- |
| O1=C2 | 1.208 |
| C2-O3 | 1.348 |
| O3-C4 | 1.427 |
| C4-S5 | 1.798 |
| C2-C6 | 1.484 |
| C6:C7 | 1.395 |
| C7:C8 | 1.388 |
| C8:C9 | 1.391 |
| C9:C10 | 1.396 |
| C10-C11 | 1.482 |
| C11-C12 | 1.509 |
| C12-C13 | 1.496 |
| C10:C14 | 1.394 |
| C14:C6 | 1.392 |
| C13-C11 | 1.508 |

| angle | value (degrees) |
| --- | --- |
| O1-C2-O3 | 122.9 |
| O1-C2-C6 | 124.6 |
| O3-C2-C6 | 112.5 |
| C2-O3-C4 | 114.7 |
| O3-C4-S5 | 114.1 |
| C2-C6-C7 | 122.0 |
| C2-C6-C14 | 117.5 |
| C7-C6-C14 | 120.6 |
| C6-C7-C8 | 119.0 |
| C7-C8-C9 | 120.3 |
| C8-C9-C10 | 121.2 |
| C9-C10-C11 | 119.9 |
| C9-C10-C14 | 118.2 |
| C11-C10-C14 | 122.0 |

CN(C)/C=C/c1cccc(C(C)(C)C)c1

| bond | length (Å) |
| --- | --- |
| C1-N2 | 1.443 |
| N2-C3 | 1.449 |
| N2-C4 | 1.381 |
| C4=C5 | 1.347 |
| C5-C6 | 1.464 |
| C6:C7 | 1.402 |
| C7:C8 | 1.384 |
| C8:C9 | 1.395 |
| C9:C10 | 1.393 |
| C10-C11 | 1.526 |
| C11-C12 | 1.527 |
| C11-C13 | 1.533 |
| C11-C14 | 1.533 |
| C10:C15 | 1.398 |
| C15:C6 | 1.397 |

| angle | value (degrees) |
| --- | --- |
| C1-N2-C3 | 114.3 |
| C1-N2-C4 | 117.1 |
| C3-N2-C4 | 115.6 |
| N2-C4-C5 | 126.8 |
| C4-C5-C6 | 124.0 |
| C5-C6-C7 | 123.1 |
| C5-C6-C15 | 119.0 |
| C7-C6-C15 | 118.0 |
| C6-C7-C8 | 120.1 |
| C7-C8-C9 | 120.9 |
| C8-C9-C10 | 120.4 |
| C9-C10-C11 | 122.8 |
| C9-C10-C15 | 117.8 |
| C11-C10-C15 | 119.4 |

CN(C)/C=C\c1cccc(C(C)(C)C)c1

| bond | length (Å) |
| --- | --- |
| C1-N2 | 1.451 |
| N2-C3 | 1.457 |
| N2-C4 | 1.401 |
| C4=C5 | 1.347 |
| C5-C6 | 1.465 |
| C6:C7 | 1.400 |
| C7:C8 | 1.385 |
| C8:C9 | 1.393 |
| C9:C10 | 1.395 |
| C10-C11 | 1.525 |
| C11-C12 | 1.533 |
| C11-C13 | 1.533 |
| C11-C14 | 1.526 |
| C10:C15 | 1.397 |
| C15:C6 | 1.397 |

| angle | value (degrees) |
| --- | --- |
| C1-N2-C3 | 111.3 |
| C1-N2-C4 | 112.9 |
| C3-N2-C4 | 115.4 |
| N2-C4-C5 | 128.0 |
| C4-C5-C6 | 129.5 |
| C5-C6-C7 | 119.2 |
| C5-C6-C15 | 122.4 |
| C7-C6-C15 | 118.3 |
| C6-C7-C8 | 120.3 |
| C7-C8-C9 | 120.5 |
| C8-C9-C10 | 120.5 |
| C9-C10-C11 | 122.8 |
| C9-C10-C15 | 118.1 |
| C11-C10-C15 | 119.1 |